Conformers, calculated (isolated molecules, atoms numbered as in the SMILES, hydrogens last, ±0.1 kcal/mol)

**ONCN1C[C@@H](F)[C@H](F)C1**

{"conformer": "1", "shape": "H11-O1-N2-C3 111°; O1-N2-C3-N4 -75°; N2-C3-N4-C5 86°", "relative_energy_kcal_per_mol": 0.00}
{"conformer": "2", "shape": "H11-O1-N2-C3 -126°; O1-N2-C3-N4 -70°; N2-C3-N4-C5 76°", "relative_energy_kcal_per_mol": 0.35}
{"conformer": "3", "shape": "H11-O1-N2-C3 -130°; O1-N2-C3-N4 89°; N2-C3-N4-C5 59°", "relative_energy_kcal_per_mol": 0.45}
{"conformer": "4", "shape": "H11-O1-N2-C3 124°; O1-N2-C3-N4 172°; N2-C3-N4-C5 -170°", "relative_energy_kcal_per_mol": 1.03}
{"conformer": "5", "shape": "H11-O1-N2-C3 -39°; O1-N2-C3-N4 53°; N2-C3-N4-C5 -159°; hydrogen bond O1-H···N4 2.14 Å", "relative_energy_kcal_per_mol": 1.39}

**ONCNc1cccc(C#Cc2cncnc2SB(O)O)c1**

{"conformer": "1", "shape": "H23-O1-N2-C3 134°; O1-N2-C3-N4 152°; N2-C3-N4-C5 100°; C3-N4-C5-C6 151°; N16-C17-S18-B19 18°; hydrogen bond O1-H···O20 2.19 Å; hydrogen bond O21-H···N16 1.91 Å", "relative_energy_kcal_per_mol": 0.00}
{"conformer": "2", "shape": "H23-O1-N2-C3 124°; O1-N2-C3-N4 175°; N2-C3-N4-C5 -177°; C3-N4-C5-C6 15°; N16-C17-S18-B19 1°; hydrogen bond O21-H···N16 1.76 Å", "relative_energy_kcal_per_mol": 1.31}
{"conformer": "3", "shape": "H23-O1-N2-C3 126°; O1-N2-C3-N4 55°; N2-C3-N4-C5 62°; C3-N4-C5-C6 30°; N16-C17-S18-B19 134°", "relative_energy_kcal_per_mol": 7.15}
{"conformer": "4", "shape": "H23-O1-N2-C3 126°; O1-N2-C3-N4 55°; N2-C3-N4-C5 62°; C3-N4-C5-C6 28°; N16-C17-S18-B19 -126°", "relative_energy_kcal_per_mol": 7.91}
{"conformer": "5", "shape": "H23-O1-N2-C3 119°; O1-N2-C3-N4 -80°; N2-C3-N4-C5 82°; C3-N4-C5-C6 39°; N16-C17-S18-B19 -124°", "relative_energy_kcal_per_mol": 10.10}